**Geometry, calculated (gas phase, Å, at the energy minimum)**

32
C12H19N
C 1.292 0.359 -3.264
C 0.802 0.132 -0.700
H 2.595 1.982 -3.935
C -1.529 -3.349 2.469
C -2.647 0.160 0.837
H -0.768 0.771 3.395
H 0.921 2.257 -4.446
H 2.657 0.657 -1.598
H -1.678 1.962 2.452
H -1.690 -3.786 1.492
H -0.892 -1.690 3.585
H 2.457 -0.467 0.443
H 1.250 -1.735 1.901
N 0.736 -0.979 1.480
H 0.239 0.099 -3.378
H -2.999 -0.638 0.196
C -1.049 -2.115 2.599
C -0.968 1.139 2.388
C 1.550 1.824 -3.672
H -0.023 1.514 1.995
C 1.587 0.758 -1.795
C 1.276 2.221 -2.207
H -3.263 1.045 0.917
H 0.217 2.436 -2.051
C 1.376 -0.438 0.369
H -0.968 -1.756 0.506
H 1.903 -0.424 -3.709
H -0.278 0.179 -0.783
H -1.780 -3.950 3.332
H 1.871 3.014 -1.758
C -1.500 0.052 1.508
C -0.695 -1.235 1.433

Structure: C=C[C@H](N/C=C/C1CCC1)C(=C)C

23
C8H11F2NO
H 3.331 -0.157 2.163
H 0.577 -1.333 0.196
H -2.544 0.565 -2.845
H -0.841 -0.966 -1.592
C 1.306 0.194 1.429
C 0.086 0.776 -2.318
F -0.149 0.460 -3.618
C -2.332 0.541 -1.784
C 2.361 -0.633 2.052
C 0.461 -0.306 0.521
C 2.053 -1.728 2.980
C -3.273 0.875 -0.905
N -0.636 0.356 -0.023
H 1.013 -1.931 3.201
H 2.778 -2.027 3.726
H -3.086 0.848 0.158
H -4.256 1.172 -1.239
H -0.679 1.337 0.211
F -0.008 2.128 -2.207
H 1.108 0.490 -2.072
H 1.230 1.225 1.752
C -0.941 0.109 -1.414
O 2.440 -1.993 1.628

Structure: C=C[C@H](N/C=C/[C@H]1CO1)C(F)F

23
C8H11F2NO
H -1.226 1.533 -0.497
C -1.534 0.885 1.507
N 0.596 0.885 0.239
H -3.262 -0.205 2.016
C -0.688 1.539 0.454
H 2.180 -3.537 -2.814
C 1.376 -2.610 -0.964
C -0.387 2.987 0.779
H 1.475 -3.540 -0.414
O 0.412 -2.670 -2.014
C 1.393 -1.376 -0.151
C -2.692 0.287 1.242
H -3.100 0.275 0.240
H 0.206 3.473 0.007
F 0.313 3.055 1.948
F -1.534 3.683 0.959
H -0.168 -0.444 -1.187
H 1.171 0.893 1.070
H 2.120 -1.324 0.651
C 1.797 -2.627 -2.371
H -1.134 0.887 2.515
H 2.119 -1.694 -2.816
C 0.567 -0.355 -0.397

Structure: C=C[C@H](N/C=C/[C@@H]1CO1)C(F)F

23
C8H11F2NO
H -1.888 2.122 -0.632
C -0.159 1.898 -1.971
H -0.140 0.589 0.354
H -0.813 -0.373 2.715
H -0.348 -2.348 0.456
H -0.315 0.147 -3.264
O 0.231 2.314 -0.642
F -0.495 -2.307 3.072
H 1.726 -2.205 1.945
H 2.010 0.208 0.065
C -0.893 -1.335 2.208
C 1.406 -1.430 1.259
H -0.527 -1.539 -1.612
N -0.475 -0.324 0.073
C -0.423 -0.508 -1.296
C 2.293 -0.573 0.758
H 3.336 -0.643 1.029
C -1.080 2.656 -1.117
C -0.302 0.451 -2.228
H 0.351 2.459 -2.746
F -2.198 -1.564 1.932
C -0.066 -1.406 0.934
H -1.233 3.712 -1.292

Structure: C=C[C@H](N/C=C\[C@H]1CO1)C(F)F

23
C8H11F2NO
H 1.245 -1.680 0.571
C 0.601 0.462 -2.662
C 0.667 1.076 2.606
C -1.642 -2.020 -1.458
H 0.862 -1.385 -1.687
H 1.659 0.708 -2.737
F 0.195 -0.098 -3.826
H -2.698 -2.221 -1.349
H -1.819 0.059 -1.220
C 1.019 -0.647 0.806
C -0.718 1.557 2.693
H -0.991 -2.867 -1.632
H -0.990 2.294 3.438
C -1.158 -0.782 -1.391
N 0.856 0.161 -0.310
H 0.448 1.060 -0.085
H 1.372 1.502 3.312
O 0.158 2.041 1.672
C 0.991 -0.272 2.093
F -0.090 1.626 -2.512
H 1.233 -1.017 2.837
H -1.507 0.905 2.341
C 0.305 -0.463 -1.500

Structure: C=C[C@H](N/C=C\[C@@H]1CO1)C(F)F